Geometry (calculated, gas phase, Å, at the energy minimum)

C=CO[C@@H](/C=C\[N+](=O)[O-])COC, C7H11NO4

Rotational constants (GHz): 0.979, 0.728, 0.473

23
C7H11NO4
C 0.416 2.947 1.048
C -0.729 2.604 0.456
O -1.025 1.445 -0.186
C 0.012 0.475 -0.239
C 0.158 -0.163 1.115
C 1.203 -0.769 1.672
N 2.498 -0.905 1.034
O 2.618 -0.598 -0.148
O 3.404 -1.325 1.741
C -0.393 -0.553 -1.276
O -1.471 -1.304 -0.775
C -1.921 -2.248 -1.721
H 1.284 2.310 1.097
H 0.479 3.922 1.504
H -1.581 3.267 0.433
H 0.941 0.942 -0.565
H -0.743 -0.133 1.715
H 1.202 -1.195 2.660
H -0.678 -0.026 -2.193
H 0.467 -1.196 -1.487
H -2.276 -1.753 -2.630
H -2.741 -2.795 -1.267
H -1.123 -2.947 -1.989

CCOCc1c(Cl)nc(C(C)=O)c(OC(F)(F)F)c1O/C=N/O, C12H12ClF3N2O5

Rotational constants (GHz): 0.282, 0.177, 0.145

35
C12H12ClF3N2O5
C -3.593 -1.449 -3.332
C -2.386 -2.114 -2.718
O -1.681 -1.140 -1.968
C -0.547 -1.692 -1.339
C 0.210 -0.570 -0.703
C 1.093 0.252 -1.413
Cl 1.330 -0.032 -3.102
N 1.783 1.243 -0.897
C 1.645 1.521 0.407
C 2.546 2.615 0.932
C 3.071 3.588 -0.083
O 2.837 2.663 2.105
C 0.754 0.811 1.203
O 0.578 1.070 2.546
C -0.326 2.031 2.857
F -0.060 3.193 2.267
F -1.562 1.688 2.494
F -0.297 2.192 4.161
C 0.049 -0.250 0.635
O -0.864 -0.942 1.393
C -0.353 -1.807 2.306
N 0.882 -2.087 2.318
O 1.151 -3.009 3.339
H -4.158 -2.167 -3.924
H -3.283 -0.631 -3.978
H -4.241 -1.051 -2.555
H -1.727 -2.524 -3.491
H -2.685 -2.939 -2.061
H 0.091 -2.195 -2.071
H -0.844 -2.422 -0.580
H 2.248 4.041 -0.634
H 3.686 3.066 -0.813
H 3.651 4.347 0.433
H -1.101 -2.214 2.971
H 2.106 -3.088 3.295

C=CO[C@@H](/C=C\SC)c1ccc(Cl)cc1, C12H13ClOS

Rotational constants (GHz): 0.799, 0.235, 0.192

28
C12H13ClOS
C 2.276 1.812 -1.560
C 2.498 0.500 -1.643
O 1.798 -0.509 -1.062
C 0.669 -0.132 -0.281
C -0.469 0.263 -1.177
C -1.275 1.309 -0.982
S -1.166 2.395 0.386
C -1.868 3.877 -0.361
C 0.283 -1.313 0.574
C -0.418 -1.092 1.758
C -0.834 -2.157 2.547
C -0.542 -3.451 2.140
Cl -1.050 -4.787 3.120
C 0.156 -3.693 0.965
C 0.565 -2.619 0.183
H 1.459 2.250 -1.008
H 2.956 2.470 -2.077
H 3.321 0.094 -2.213
H 0.939 0.705 0.370
H -0.650 -0.396 -2.018
H -2.092 1.506 -1.666
H -1.226 4.254 -1.153
H -2.863 3.667 -0.749
H -1.945 4.621 0.428
H -0.643 -0.080 2.070
H -1.372 -1.989 3.468
H 0.376 -4.709 0.670
H 1.118 -2.796 -0.728

N#C[C@@H]1O[C@@H]1Br, C3H2BrNO

Rotational constants (GHz): 4.157, 1.675, 1.273

8
C3H2BrNO
N -2.500 -0.514 0.565
C -1.466 -0.041 0.357
C -0.186 0.597 0.144
O 0.332 0.559 -1.196
C 0.993 -0.193 -0.223
Br 0.899 -2.085 -0.358
H -0.056 1.540 0.657
H 1.984 0.138 0.053

N#C[C@@H]1O[C@H]1Br, C3H2BrNO

Rotational constants (GHz): 10.206, 0.985, 0.937

8
C3H2BrNO
N 1.135 -1.015 2.253
C 0.467 -0.724 1.355
C -0.379 -0.336 0.248
O 0.024 -0.808 -1.048
C 0.133 0.558 -0.792
Br -1.070 1.716 -1.706
H -1.444 -0.357 0.434
H 1.133 0.966 -0.745

CSC[C@@](N)(C#N)c1ccc(C#N)cc1, C11H11N3S

Rotational constants (GHz): 0.894, 0.352, 0.316

26
C11H11N3S
C 2.396 -1.054 -0.555
S 1.194 -2.348 -0.922
C -0.058 -1.411 -1.816
C -1.212 -0.844 -0.959
N -2.102 -0.126 -1.868
C -1.910 -1.976 -0.306
N -2.506 -2.853 0.158
C -0.675 0.116 0.089
C -0.461 -0.286 1.405
C 0.118 0.584 2.318
C 0.483 1.869 1.916
C 1.086 2.771 2.854
N 1.576 3.500 3.610
C 0.260 2.282 0.600
C -0.316 1.406 -0.306
H 2.724 -0.570 -1.472
H 2.002 -0.317 0.140
H 3.246 -1.556 -0.099
H 0.407 -0.578 -2.342
H -0.484 -2.088 -2.558
H -2.887 0.258 -1.357
H -2.476 -0.764 -2.560
H -0.740 -1.282 1.719
H 0.288 0.274 3.339
H 0.540 3.280 0.298
H -0.494 1.716 -1.326